# Isomers (computed, isolated molecules, 298.15 K)

## C15H20ClN3OS (±0.013 eV)

isomer	relative enthalpy (eV)
CN(CCl)[C@]1(N)C[C@H]2[C@H](CS[C@H]2C#Cc2ccco2)N1C	0.000
CN(CCl)[C@]1(N)C[C@H]2[C@@H](C#Cc3ccco3)SC[C@H]2N1C	0.116
CN(CCl)[C@]1(N)C[C@H]2[C@H](C#Cc3ccco3)SC[C@H]2N1C	0.149
CN(CCl)[C@]1(N)C[C@@H]2[C@@H](C#Cc3ccco3)SC[C@H]2N1C	0.447

## C7H16N4O2S (±0.01 eV)

isomer	relative enthalpy (eV)
CS(=O)(=O)[C@H]1NC[C@H]2NC[C@@H](N)[C@]21N	0.000
CS(=O)(=O)[C@H]1NC[C@@H]2NC[C@H](N)[C@@]12N	0.364
CS(=O)(=O)[C@H]1NC[C@H]2NC[C@@H](N)[C@@]21N	0.400
CS(=O)(=O)[C@H]1NC[C@H]2NC[C@H](N)[C@@]21N	0.437

## C14H21F2N3O2S2 (±0.04 eV)

isomer	relative enthalpy (eV)
COC(=O)CC(C)(C)[C@]1([C@@H](C)c2nnns2)CS[C@@H](C(F)F)C1	0.000
CC[C@]1(S[C@H]2[C@H](C(F)F)[C@H](C#N)NC[C@H]2[N+](=O)[O-])C[C@H](C)CS1	1.566

## C9H10ClN5O4S (±0.013 eV)

isomer	relative enthalpy (eV)
CN(c1nnc(Cl)o1)[C@H](/C=N/O)/N=C/[C@H]1S[C@H]1C(=O)O	0.000
CN(c1nnc(Cl)o1)[C@H](/C=N/O)/N=C/[C@H]1S[C@@H]1C(=O)O	0.107
CN(c1nnc(Cl)o1)[C@H](/C=N/O)/N=C\[C@H]1S[C@H]1C(=O)O	0.139
CN(c1nnc(Cl)o1)[C@H](/C=N/O)/N=C/[C@@H]1S[C@@H]1C(=O)O	0.154

## C11H17N2OP (±0.03 eV)

isomer	relative enthalpy (eV)
CP(C)CC(=O)NCc1ccc(N)cc1	0.000
CP(C)CN(C=O)Cc1ccc(N)cc1	0.470
CP(C)COC(=N)Cc1ccc(N)cc1	0.832
CO/C(Cc1ccncc1)=N/CP(C)C	1.399

## C6H6F2O2 (±0.02 eV)

isomer	relative enthalpy (eV)
C=C/C=C(/C(=O)O)C(F)F	0.000
OCc1ccc(C(F)F)o1	0.456
C=CC(=O)CC(=O)C(F)F	0.576
C=C/C=C(\O)C(=O)C(F)F	0.679
COC(=O)C#CCC(F)F	1.211
COC(=O)CC#CC(F)F	1.330